Calculated effects of one substituent (gas phase, 298.15 K, ±0.03 eV):

Bond dissociation enthalpy

| substituent | molecule | product | bond dissociation enthalpy (eV) |
| --- | --- | --- | --- |
| acetyl | CC(=O)c1cccc2ccc(C(C)(C)C)cc12 | CC(=O)c1cc[c]c2ccc(C(C)(C)C)cc12 + [H] | 4.896 |
| carboxy | CC(C)(C)c1ccc2cccc(C(=O)O)c2c1 | CC(C)(C)c1ccc2[c]ccc(C(=O)O)c2c1 + [H] | 4.897 |
| methoxycarbonyl | COC(=O)c1cccc2ccc(C(C)(C)C)cc12 | COC(=O)c1cc[c]c2ccc(C(C)(C)C)cc12 + [H] | 4.897 |
| formyl | CC(C)(C)c1ccc2cccc(C=O)c2c1 | CC(C)(C)c1ccc2[c]ccc(C=O)c2c1 + [H] | 4.897 |
| H | CC(C)(C)c1ccc2ccccc2c1 | CC(C)(C)c1ccc2[c]cccc2c1 + [H] | 4.899 |
| carbamoyl | CC(C)(C)c1ccc2cccc(C(N)=O)c2c1 | CC(C)(C)c1ccc2[c]ccc(C(N)=O)c2c1 + [H] | 4.901 |
| hydroxymethyl | CC(C)(C)c1ccc2cccc(CO)c2c1 | CC(C)(C)c1ccc2[c]ccc(CO)c2c1 + [H] | 4.902 |
| methylsulfonyl | CC(C)(C)c1ccc2cccc(S(C)(=O)=O)c2c1 | CC(C)(C)c1ccc2[c]ccc(S(C)(=O)=O)c2c1 + [H] | 4.903 |
| methylthio | CSc1cccc2ccc(C(C)(C)C)cc12 | CSc1cc[c]c2ccc(C(C)(C)C)cc12 + [H] | 4.904 |
| cyclopropyl | CC(C)(C)c1ccc2cccc(C3CC3)c2c1 | CC(C)(C)c1ccc2[c]ccc(C3CC3)c2c1 + [H] | 4.905 |
| ethyl | CCc1cccc2ccc(C(C)(C)C)cc12 | CCc1cc[c]c2ccc(C(C)(C)C)cc12 + [H] | 4.906 |
| aminomethyl | CC(C)(C)c1ccc2cccc(CN)c2c1 | CC(C)(C)c1ccc2[c]ccc(CN)c2c1 + [H] | 4.907 |
| isopropyl | CC(C)c1cccc2ccc(C(C)(C)C)cc12 | CC(C)c1cc[c]c2ccc(C(C)(C)C)cc12 + [H] | 4.907 |
| tert-butyl | CC(C)(C)c1ccc2cccc(C(C)(C)C)c2c1 | CC(C)(C)c1ccc2[c]ccc(C(C)(C)C)c2c1 + [H] | 4.907 |
| vinyl | C=Cc1cccc2ccc(C(C)(C)C)cc12 | C=Cc1cc[c]c2ccc(C(C)(C)C)cc12 + [H] | 4.908 |
| ethynyl | C#Cc1cccc2ccc(C(C)(C)C)cc12 | C#Cc1cc[c]c2ccc(C(C)(C)C)cc12 + [H] | 4.908 |
| methyl | Cc1cccc2ccc(C(C)(C)C)cc12 | Cc1cc[c]c2ccc(C(C)(C)C)cc12 + [H] | 4.909 |
| trifluoromethyl | CC(C)(C)c1ccc2cccc(C(F)(F)F)c2c1 | CC(C)(C)c1ccc2[c]ccc(C(F)(F)F)c2c1 + [H] | 4.909 |
| mercapto | CC(C)(C)c1ccc2cccc(S)c2c1 | CC(C)(C)c1ccc2[c]ccc(S)c2c1 + [H] | 4.912 |
| cyano | CC(C)(C)c1ccc2cccc(C#N)c2c1 | CC(C)(C)c1ccc2[c]ccc(C#N)c2c1 + [H] | 4.912 |
| nitro | CC(C)(C)c1ccc2cccc([N+](=O)[O-])c2c1 | CC(C)(C)c1ccc2[c]ccc([N+](=O)[O-])c2c1 + [H] | 4.920 |
| dimethylamino | CN(C)c1cccc2ccc(C(C)(C)C)cc12 | CN(C)c1cc[c]c2ccc(C(C)(C)C)cc12 + [H] | 4.922 |
| bromo | CC(C)(C)c1ccc2cccc(Br)c2c1 | CC(C)(C)c1ccc2[c]ccc(Br)c2c1 + [H] | 4.924 |
| acetoxy | CC(=O)Oc1cccc2ccc(C(C)(C)C)cc12 | CC(=O)Oc1cc[c]c2ccc(C(C)(C)C)cc12 + [H] | 4.926 |
| chloro | CC(C)(C)c1ccc2cccc(Cl)c2c1 | CC(C)(C)c1ccc2[c]ccc(Cl)c2c1 + [H] | 4.926 |
| acetamido | CC(=O)Nc1cccc2ccc(C(C)(C)C)cc12 | CC(=O)Nc1cc[c]c2ccc(C(C)(C)C)cc12 + [H] | 4.930 |
| methoxy | COc1cccc2ccc(C(C)(C)C)cc12 | COc1cc[c]c2ccc(C(C)(C)C)cc12 + [H] | 4.938 |
| amino | CC(C)(C)c1ccc2cccc(N)c2c1 | CC(C)(C)c1ccc2[c]ccc(N)c2c1 + [H] | 4.938 |
| fluoro | CC(C)(C)c1ccc2cccc(F)c2c1 | CC(C)(C)c1ccc2[c]ccc(F)c2c1 + [H] | 4.938 |
| hydroxy | CC(C)(C)c1ccc2cccc(O)c2c1 | CC(C)(C)c1ccc2[c]ccc(O)c2c1 + [H] | 4.939 |

Deprotonation enthalpy

| substituent | molecule | product | deprotonation enthalpy (eV) |
| --- | --- | --- | --- |
| nitro | O=[N+]([O-])C1CCN(F)C1 | O=[N+]([O-])[C-]1CCN(F)C1 | 15.151 |
| formyl | O=CC1CCN(F)C1 | O=C[C-]1CCN(F)C1 | 15.482 |
| acetyl | CC(=O)C1CCN(F)C1 | CC(=O)[C-]1CCN(F)C1 | 15.667 |
| carboxy | O=C(O)C1CCN(F)C1 | O=C(O)[C-]1CCN(F)C1 | 15.682 |
| methylsulfonyl | CS(=O)(=O)C1CCN(F)C1 | CS(=O)(=O)[C-]1CCN(F)C1 | 15.718 |
| methoxycarbonyl | COC(=O)C1CCN(F)C1 | COC(=O)[C-]1CCN(F)C1 | 15.816 |
| cyano | N#CC1CCN(F)C1 | N#C[C-]1CCN(F)C1 | 15.902 |
| carbamoyl | NC(=O)C1CCN(F)C1 | NC(=O)[C-]1CCN(F)C1 | 15.983 |

Hydrolysis of the C(=O)-N bond with O

| substituent | molecule | product | reaction enthalpy (eV) |
| --- | --- | --- | --- |
| fluoro | NC(C(=O)NCF)[N+](=O)[O-] | NC(C(=O)O)[N+](=O)[O-] + NCF | 0.177 |
| chloro | NC(C(=O)NCCl)[N+](=O)[O-] | NC(C(=O)O)[N+](=O)[O-] + NCCl | 0.198 |
| bromo | NC(C(=O)NCBr)[N+](=O)[O-] | NC(C(=O)O)[N+](=O)[O-] + NCBr | 0.220 |
| nitro | NC(C(=O)NC[N+](=O)[O-])[N+](=O)[O-] | NC(C(=O)O)[N+](=O)[O-] + NC[N+](=O)[O-] | 0.249 |
| cyano | N#CCNC(=O)C(N)[N+](=O)[O-] | N#CCN + NC(C(=O)O)[N+](=O)[O-] | 0.274 |
| trifluoromethyl | NC(C(=O)NCC(F)(F)F)[N+](=O)[O-] | NC(C(=O)O)[N+](=O)[O-] + NCC(F)(F)F | 0.298 |
| methoxy | COCNC(=O)C(N)[N+](=O)[O-] | COCN + NC(C(=O)O)[N+](=O)[O-] | 0.320 |
| mercapto | NC(C(=O)NCS)[N+](=O)[O-] | NC(C(=O)O)[N+](=O)[O-] + NCS | 0.352 |
| carboxy | NC(C(=O)NCC(=O)O)[N+](=O)[O-] | NC(C(=O)O)[N+](=O)[O-] + NCC(=O)O | 0.356 |
| methylsulfonyl | CS(=O)(=O)CNC(=O)C(N)[N+](=O)[O-] | CS(=O)(=O)CN + NC(C(=O)O)[N+](=O)[O-] | 0.368 |
| acetoxy | CC(=O)OCNC(=O)C(N)[N+](=O)[O-] | CC(=O)OCN + NC(C(=O)O)[N+](=O)[O-] | 0.378 |
| ethynyl | C#CCNC(=O)C(N)[N+](=O)[O-] | C#CCN + NC(C(=O)O)[N+](=O)[O-] | 0.378 |
| methoxycarbonyl | COC(=O)CNC(=O)C(N)[N+](=O)[O-] | COC(=O)CN + NC(C(=O)O)[N+](=O)[O-] | 0.379 |
| formyl | NC(C(=O)NCC=O)[N+](=O)[O-] | NC(C(=O)O)[N+](=O)[O-] + NCC=O | 0.385 |
| methylthio | CSCNC(=O)C(N)[N+](=O)[O-] | CSCN + NC(C(=O)O)[N+](=O)[O-] | 0.391 |
| hydroxy | NC(C(=O)NCO)[N+](=O)[O-] | NC(C(=O)O)[N+](=O)[O-] + NCO | 0.411 |
| dimethylamino | CN(C)CNC(=O)C(N)[N+](=O)[O-] | CN(C)CN + NC(C(=O)O)[N+](=O)[O-] | 0.416 |
| H | CNC(=O)C(N)[N+](=O)[O-] | CN + NC(C(=O)O)[N+](=O)[O-] | 0.421 |
| acetyl | CC(=O)CNC(=O)C(N)[N+](=O)[O-] | CC(=O)CN + NC(C(=O)O)[N+](=O)[O-] | 0.421 |
| vinyl | C=CCNC(=O)C(N)[N+](=O)[O-] | C=CCN + NC(C(=O)O)[N+](=O)[O-] | 0.450 |
| propargyl | C#CCCNC(=O)C(N)[N+](=O)[O-] | C#CCCN + NC(C(=O)O)[N+](=O)[O-] | 0.455 |
| hydroxymethyl | NC(C(=O)NCCO)[N+](=O)[O-] | NC(C(=O)O)[N+](=O)[O-] + NCCO | 0.460 |
| amino | NCNC(=O)C(N)[N+](=O)[O-] | NC(C(=O)O)[N+](=O)[O-] + NCN | 0.466 |
| aminomethyl | NCCNC(=O)C(N)[N+](=O)[O-] | NC(C(=O)O)[N+](=O)[O-] + NCCN | 0.469 |
| methyl | CCNC(=O)C(N)[N+](=O)[O-] | CCN + NC(C(=O)O)[N+](=O)[O-] | 0.477 |
| ethyl | CCCNC(=O)C(N)[N+](=O)[O-] | CCCN + NC(C(=O)O)[N+](=O)[O-] | 0.481 |
| phenyl | NC(C(=O)NCc1ccccc1)[N+](=O)[O-] | NC(C(=O)O)[N+](=O)[O-] + NCc1ccccc1 | 0.487 |
| cyclopropyl | NC(C(=O)NCC1CC1)[N+](=O)[O-] | NC(C(=O)O)[N+](=O)[O-] + NCC1CC1 | 0.494 |
| benzyl | NC(C(=O)NCCc1ccccc1)[N+](=O)[O-] | NC(C(=O)O)[N+](=O)[O-] + NCCc1ccccc1 | 0.517 |
| isopropyl | CC(C)CNC(=O)C(N)[N+](=O)[O-] | CC(C)CN + NC(C(=O)O)[N+](=O)[O-] | 0.544 |
| tert-butyl | CC(C)(C)CNC(=O)C(N)[N+](=O)[O-] | CC(C)(C)CN + NC(C(=O)O)[N+](=O)[O-] | 0.555 |